## Effects of one substituent, calculated (gas phase, 298.15 K, ±0.02 eV)

### Bond dissociation enthalpy

substituent: molecule | product | bond dissociation enthalpy (eV)
phenyl: O=C1CC(c2ccccc2)CN1Br | O=C1C[C](c2ccccc2)CN1Br + [H] | 3.712
cyano: N#CC1CC(=O)N(Br)C1 | N#C[C]1CC(=O)N(Br)C1 + [H] | 3.925
carboxy: O=C(O)C1CC(=O)N(Br)C1 | O=C(O)[C]1CC(=O)N(Br)C1 + [H] | 3.948
dimethylamino: CN(C)C1CC(=O)N(Br)C1 | CN(C)[C]1CC(=O)N(Br)C1 + [H] | 3.973
acetamido: CC(=O)NC1CC(=O)N(Br)C1 | CC(=O)N[C]1CC(=O)N(Br)C1 + [H] | 4.067
bromo: O=C1CC(Br)CN1Br | O=C1C[C](Br)CN1Br + [H] | 4.221
isopropyl: CC(C)C1CC(=O)N(Br)C1 | CC(C)[C]1CC(=O)N(Br)C1 + [H] | 4.239
hydroxymethyl: O=C1CC(CO)CN1Br | O=C1C[C](CO)CN1Br + [H] | 4.272
methylsulfonyl: CS(=O)(=O)C1CC(=O)N(Br)C1 | CS(=O)(=O)[C]1CC(=O)N(Br)C1 + [H] | 4.285
H: O=C1CCCN1Br | O=C1C[CH]CN1Br + [H] | 4.288
acetoxy: CC(=O)OC1CC(=O)N(Br)C1 | CC(=O)O[C]1CC(=O)N(Br)C1 + [H] | 4.302
trifluoromethyl: O=C1CC(C(F)(F)F)CN1Br | O=C1C[C](C(F)(F)F)CN1Br + [H] | 4.335

### Proton affinity

substituent: molecule | product | proton affinity (eV)
formyl: O=CN1CCOC(C(=O)O)C1 | O=CN1CC[OH+]C(C(=O)O)C1 | 8.214
acetoxy: CC(=O)ON1CCOC(C(=O)O)C1 | CC(=O)ON1CC[OH+]C(C(=O)O)C1 | 8.318
methylsulfonyl: CS(=O)(=O)N1CCOC(C(=O)O)C1 | CS(=O)(=O)N1CC[OH+]C(C(=O)O)C1 | 8.430
methylthio: CSN1CCOC(C(=O)O)C1 | CSN1CC[OH+]C(C(=O)O)C1 | 8.478
hydroxy: O=C(O)C1CN(O)CCO1 | O=C(O)C1CN(O)CC[OH+]1 | 8.481
phenyl: O=C(O)C1CN(c2ccccc2)CCO1 | O=C(O)C1CN(c2ccccc2)CC[OH+]1 | 8.510
cyclopropyl: O=C(O)C1CN(C2CC2)CCO1 | O=C(O)C1CN(C2CC2)CC[OH+]1 | 8.518
methoxy: CON1CCOC(C(=O)O)C1 | CON1CC[OH+]C(C(=O)O)C1 | 8.529
methyl: CN1CCOC(C(=O)O)C1 | CN1CC[OH+]C(C(=O)O)C1 | 8.546
aminomethyl: NCN1CCOC(C(=O)O)C1 | NCN1CC[OH+]C(C(=O)O)C1 | 8.580
isopropyl: CC(C)N1CCOC(C(=O)O)C1 | CC(C)N1CC[OH+]C(C(=O)O)C1 | 8.639
tert-butyl: CC(C)(C)N1CCOC(C(=O)O)C1 | CC(C)(C)N1CC[OH+]C(C(=O)O)C1 | 8.665

substituent: molecule | product | proton affinity (eV)
cyano: CC(C#N)CC#N | CC(C#[NH+])CC#N | 7.988
nitro: CC(C#N)C[N+](=O)[O-] | CC(C#[NH+])C[N+](=O)[O-] | 8.094
bromo: CC(C#N)CBr | CC(C#[NH+])CBr | 8.199
acetoxy: CC(=O)OCC(C)C#N | CC(=O)OCC(C)C#[NH+] | 8.315
chloromethyl: CC(C#N)CCCl | CC(C#[NH+])CCCl | 8.339
carboxymethyl: CC(C#N)CCC(=O)O | CC(C#[NH+])CCC(=O)O | 8.346
4-fluorophenyl: CC(C#N)Cc1ccc(F)cc1 | CC(C#[NH+])Cc1ccc(F)cc1 | 8.391
formyl: CC(C#N)CC=O | CC(C#[NH+])CC=O | 8.417
2-oxopropyl: CC(=O)CCC(C)C#N | CC(=O)CCC(C)C#[NH+] | 8.420
allyl: C=CCCC(C)C#N | C=CCCC(C)C#[NH+] | 8.436
methoxycarbonyl: COC(=O)CC(C)C#N | COC(=O)CC(C)C#[NH+] | 8.526
benzyl: CC(C#N)CCc1ccccc1 | CC(C#[NH+])CCc1ccccc1 | 8.655